**Isomers, computed (gas phase, 298.15 K)**

C9H15NO (±0.9 kJ/mol):

isomer: ΔH relative to the lowest isomer listed (kJ/mol)
CC(=O)[C@H]1C[C@@H]2CCN[C@H]2C1: 46
CC(=O)[C@H]1C[C@H]2CCN[C@@H]2C1: 45
CC(=O)[C@H]1C[C@@H]2CCN[C@@H]2C1: 1
CC(=O)[C@H]1C[C@H]2CCN[C@H]2C1: 0

C11H9NO2S (±3 kJ/mol):

C#Cc1c[nH]c2cc(S(C)(=O)=O)ccc12: 253
O=C(O)Cc1ccc(-c2ccncc2)s1: 53
CSc1ccc2ccc(C(=O)O)nc2c1: 0

C5H10NOPS (±1.7 kJ/mol):

CP(C)/C=N/C(=O)CS: 29
CP(C)[C@](O)(C#N)CS: 18
CP(C)CC(=O)/N=C/S: 0

C10H12N2O2S (±3 kJ/mol):

CS[C@H]1C[C@@H]1Cc1ccc([N+](=O)[O-])cn1: 386
CN(C)CC(=S)c1ccc([N+](=O)[O-])cc1: 385
c1ccc(C[C@]23OCN[C@H]2COS3)nc1: 152
CS(=O)(=O)C[C@H](N)c1ccc(C#N)cc1: 73
CS(=O)(=O)C[C@H](C#N)c1ccc(N)cc1: 67
NC(=O)COC(=S)Cc1ccc(N)cc1: 0

C8H9F3OS (±2 kJ/mol):

C=C/C=C/S[C@H](C=C)OC(F)(F)F: 171
CC(C)c1ccc(OC(F)(F)F)s1: 26
FC(F)(F)OCCCc1cccs1: 0

C10H12O2S (±1 kJ/mol):

CC/C(O)=C\C(=O)Cc1cccs1: 40
CC/C(O)=C/C(=O)Cc1cccs1: 0

C10H9BF3NO3 (±3 kJ/mol):

O=C(Cc1ccc(C(F)(F)F)cc1)/N=C\B(O)O: 9
N#C[C@](O)(Cc1ccc(C(F)(F)F)cc1)B(O)O: 0

C5H9BO2 (±1.5 kJ/mol):

C=C(B(O)O)C1CC1: 99
C=C/C(C)=C/B(O)O: 49
C=C(C)/C=C/B(O)O: 42
OB(O)C1=CCCC1: 0